Proton affinities (computed, isolated molecules, 298.15 K, machine-learned potential, ±0.02 eV)

C=CN(C)Cc1ccccc1

ion formed,atom,proton affinity (eV)
C=C[NH+](C)Cc1ccccc1,N,9.688

C=CN(C)Cc1ccco1

ion formed,atom,proton affinity (eV)
C=C[NH+](C)Cc1ccco1,N,9.653